**Geometry and vibrations, calculated (gas phase, Å, at the energy minimum)**

CP(C)BCN, C3H11BNP

Vibrational wavenumbers, cm⁻¹: 80, 105, 153, 164, 171, 180, 208, 242, 304, 485, 620, 651, 732, 762, 832, 837, 851, 904, 922, 932, 986, 1064, 1138, 1173, 1295, 1320, 1333, 1382, 1464, 1467, 1476, 1483, 1487, 1664, 2590, 2966, 3002, 3041, 3043, 3124, 3127, 3140, 3154, 3494, 3576
Zero-point energy: 378 kJ/mol
Entropy at 298.15 K (vibrations below 60 cm^-1 counted as 60): 390.7 J/(mol K)
Rotational constants (GHz): 4.813, 1.680, 1.339

17
CP(C)BCN C3H11BNP
H -1.14 -1.89 -2.58
H 1.76 1.14 2.02
C 0.72 1.45 2.04
H 0.03 -2.58 -0.59
H 0.67 2.53 2.11
H 0.78 2.47 -1.01
H 0.51 0.87 -1.75
P -0.18 0.88 0.55
H 1.90 1.13 -0.69
H -1.66 -0.54 -1.85
C -0.81 -1.87 -0.56
C 0.86 1.39 -0.86
H -0.61 -1.37 1.76
H 0.24 1.03 2.92
H -1.69 -2.49 -0.31
B -0.48 -0.93 0.65
N -0.90 -1.22 -1.87

CP(C)BCc1cccs1, C7H12BPS

Vibrational wavenumbers, cm⁻¹: 22, 42, 59, 131, 134, 172, 175, 199, 233, 269, 288, 368, 499, 560, 586, 616, 672, 702, 730, 754, 759, 778, 818, 834, 846, 867, 905, 912, 916, 977, 985, 1052, 1081, 1099, 1143, 1186, 1249, 1276, 1321, 1334, 1390, 1463, 1469, 1474, 1479, 1480, 1487, 1573, 2609, 3038, 3041, 3042, 3093, 3125, 3128, 3133, 3139, 3209, 3224, 3257
Zero-point energy: 457 kJ/mol
Entropy at 298.15 K (vibrations below 60 cm^-1 counted as 60): 459.5 J/(mol K)
Rotational constants (GHz): 2.027, 0.533, 0.494

22
CP(C)BCc1cccs1 C7H12BPS
C 1.69 0.37 2.77
H 0.65 1.92 -1.60
H -2.63 2.29 -2.43
C 0.93 -1.74 2.17
H 0.10 -2.70 -0.21
H -3.27 1.26 -1.14
H 1.16 0.48 -2.49
H 0.66 -2.77 2.30
H -1.93 2.37 -0.80
H -2.01 -1.07 0.01
H 1.05 -1.53 -1.13
C -2.36 1.71 -1.55
C 1.43 -0.90 3.20
C 0.37 1.22 -2.38
B -1.03 -0.82 -0.62
H 2.08 1.20 3.33
H 0.29 1.75 -3.33
C 0.83 -1.10 0.96
P -1.21 0.37 -2.01
C 0.30 -1.64 -0.34
H 1.59 -1.22 4.22
S 1.32 0.54 1.10

CP(C)CBC(C)(C)C, C7H18BP

Vibrational wavenumbers, cm⁻¹: 25, 46, 65, 119, 195, 202, 217, 224, 228, 262, 270, 284, 292, 329, 344, 372, 388, 473, 626, 693, 699, 726, 803, 820, 853, 871, 904, 922, 958, 960, 963, 967, 993, 1012, 1042, 1074, 1120, 1185, 1212, 1254, 1315, 1328, 1331, 1390, 1397, 1424, 1447, 1464, 1467, 1476, 1479, 1487, 1492, 1494, 1509, 1511, 1526, 2564, 3009, 3011, 3014, 3021, 3024, 3026, 3080, 3081, 3083, 3090, 3096, 3098, 3103, 3110, 3112, 3123, 3126
Zero-point energy: 624 kJ/mol
Entropy at 298.15 K (vibrations below 60 cm^-1 counted as 60): 469.9 J/(mol K)
Rotational constants (GHz): 2.496, 0.687, 0.647

27
CP(C)CBC(C)(C)C C7H18BP
H -0.72 -2.31 -1.41
H -0.69 -0.53 2.17
H 1.68 -0.30 1.06
H -3.55 0.62 1.44
C 1.48 0.35 -1.75
C -2.80 1.30 1.82
H 2.38 0.70 -1.26
H -3.23 2.31 1.83
H -0.08 1.88 2.72
C -0.19 2.29 1.71
H -1.44 -1.10 0.65
P -1.34 1.28 0.69
C -0.70 -0.42 1.08
H -1.10 -0.63 -1.80
H -0.57 3.31 1.78
C -0.32 -1.39 -1.84
H 0.74 1.15 -1.73
H -2.52 1.02 2.83
H -0.09 -1.58 -2.89
H 2.25 -2.22 -2.24
H 2.94 -1.70 -0.70
B 0.70 -0.57 0.42
H 1.72 0.15 -2.80
H 0.79 2.33 1.24
H 1.69 -2.96 -0.74
C 2.02 -2.02 -1.19
C 0.94 -0.94 -1.09

CP(C)CBC(F)F, C4H10BF2P

Vibrational wavenumbers, cm⁻¹: 50, 69, 91, 163, 191, 196, 236, 247, 258, 286, 391, 470, 532, 615, 686, 717, 719, 796, 835, 878, 902, 936, 970, 999, 1060, 1082, 1110, 1132, 1249, 1323, 1339, 1361, 1404, 1454, 1468, 1473, 1482, 1487, 2640, 3014, 3032, 3038, 3075, 3112, 3123, 3132, 3137, 3142
Zero-point energy: 365 kJ/mol
Entropy at 298.15 K (vibrations below 60 cm^-1 counted as 60): 422.4 J/(mol K)
Rotational constants (GHz): 2.831, 0.967, 0.933

18
CP(C)CBC(F)F C4H10BF2P
H -0.97 -2.50 -0.32
F -0.30 0.14 2.85
H -0.34 2.09 2.51
H 1.26 -1.98 -2.07
P -0.47 -0.43 -1.43
C -0.54 1.16 1.97
H 1.51 0.76 0.85
B 0.37 1.05 0.67
C -0.82 -1.49 0.05
H -1.18 1.79 -0.75
C -0.21 1.30 -0.73
H 0.47 1.76 -1.44
H 1.92 -0.84 -0.88
H -1.74 -1.16 0.53
C 1.27 -0.94 -1.75
F -1.88 1.14 1.70
H -0.02 -1.51 0.80
H 1.67 -0.34 -2.56